Computed isomers (gas phase, 298.15 K):

C12H20N4O2 (±0.012 eV)

isomer                               ΔH relative to the lowest isomer listed (eV)
C[C@@H]1CCCCCC[C@@H]1NC(=O)Nc1conn1  0.012
C[C@@H]1CCCCCC[C@H]1NC(=O)Nc1conn1   0.000

C7H14N2O (±0.02 eV)

isomer                 ΔH relative to the lowest isomer listed (eV)
C=CCC[C@@H](N=O)N(C)C  2.004
N[C@@H]1CN(C2CC2)CCO1  0.000

C7H9NO2 (±0.009 eV)

isomer                ΔH relative to the lowest isomer listed (eV)
C=C/C=C\C(=O)NC(C)=O  0.081
C=C/C=C/C(=O)NC(C)=O  0.000

C7H14N2O (±0.009 eV)

isomer                       ΔH relative to the lowest isomer listed (eV)
CC(=O)N[C@@H]1N[C@H]1C(C)C   0.016
CC(=O)N[C@@H]1N[C@@H]1C(C)C  0.000

C13H14N2 (±0.011 eV)

isomer                               ΔH relative to the lowest isomer listed (eV)
N#Cc1ccc(/C=C\[C@@H]2C[C@@H]2CN)cc1  0.064
N#Cc1ccc(/C=C\[C@@H]2C[C@H]2CN)cc1   0.028
N#Cc1ccc(/C=C/[C@@H]2C[C@@H]2CN)cc1  0.016
N#Cc1ccc(/C=C/[C@@H]2C[C@H]2CN)cc1   0.000

C8H10ClN (±0.02 eV)

isomer           ΔH relative to the lowest isomer listed (eV)
NCc1cccc(CCl)c1  0.305
CCNc1cccc(Cl)c1  0.287
NCCc1cccc(Cl)c1  0.253
Cc1cccc(NCCl)c1  0.148
Nc1cccc(CCCl)c1  0.000

C9H18O2 (±0.009 eV)

isomer                         ΔH relative to the lowest isomer listed (eV)
CO[C@@H]1C[C@H](C(C)(C)C)CO1   0.003
CO[C@@H]1C[C@@H](C(C)(C)C)CO1  0.000

C10H16S2 (±0.01 eV)

isomer                            ΔH relative to the lowest isomer listed (eV)
C1CC[C@@]23CC[C@H]2SCS[C@@H]3C1   0.946
C1CC[C@@]23CC[C@H]2SCS[C@H]3C1    0.222
C1CC[C@@]23CC[C@@H]2SCS[C@@H]3C1  0.046
C1CC[C@@]23CC[C@@H]2SCS[C@H]3C1   0.000